## Isomers, computed (gas phase, 298.15 K)

### C15H24N4O3S2 (±0.04 eV)

| isomer | ΔH relative to the lowest isomer listed (eV) |
| --- | --- |
| NCC1(SC[C@@H]2CCC[C@H](C(=O)Nc3ncc[nH]3)SC2)OCCO1 | 0.000 |
| NCc1nc(S[C@@]23CC[C@@H]2CC[C@H]2C[C@@H](S(N)(=O)=O)C[C@@H]2C3)no1 | 1.447 |
| C#CC[C@@](C)(CN(C)[C@@H]1SOC[C@H](OC)C[C@H]1SC)c1nnon1 | 6.169 |

### C12H22FN5O2S (±0.013 eV)

| isomer | ΔH relative to the lowest isomer listed (eV) |
| --- | --- |
| CC(C)[C@@H]1CCN([C@@](O)(Cc2cnsn2)NN)[C@@H](O)[C@@H]1F | 0.000 |
| CC(C)[C@@H]1CCN([C@@](O)(Cc2cnsn2)NN)[C@H](O)[C@@H]1F | 0.150 |
| CC(C)[C@@H]1CCN([C@@](O)(Cc2cnsn2)NN)[C@@H](O)[C@H]1F | 0.168 |

### C10H20N4O2S2 (±0.012 eV)

| isomer | ΔH relative to the lowest isomer listed (eV) |
| --- | --- |
| NNC[C@@H](CS)N1CO[C@@H]2SC[C@H](/C=N\O)[C@@H]2C1 | 0.000 |
| NNC[C@@H](CS)N1CO[C@@H]2SC[C@H](/C=N\O)[C@H]2C1 | 0.034 |
| NNC[C@@H](CS)N1CO[C@@H]2SC[C@H](/C=N/O)[C@H]2C1 | 0.089 |
| NNC[C@@H](CS)N1CO[C@@H]2SC[C@@H](/C=N/O)[C@H]2C1 | 0.130 |

### C8H13NO3 (±0.02 eV)

| isomer | ΔH relative to the lowest isomer listed (eV) |
| --- | --- |
| CC(=O)N[C@@H]1C[C@H](C=O)C[C@H]1O | 0.000 |
| COC(=O)[C@@H]1C[C@@H]2NCC[C@@H]2O1 | 0.803 |
| CCOc1ocnc1[C@@H](C)CO | 1.267 |
| CO[C@@]1(C#N)CC[C@@H](CO)CO1 | 1.432 |
| CC(=O)C1([N+](=O)[O-])CCCCC1 | 2.647 |

### C13H16O (±0.03 eV)

| isomer | ΔH relative to the lowest isomer listed (eV) |
| --- | --- |
| CC(=O)[C@@H]1CCC[C@H]1c1ccccc1 | 0.000 |
| C=C(C)[C@@H](CC(C)=O)c1ccccc1 | 0.535 |
| CC(=O)C/C=C/Cc1ccc(C)cc1 | 0.573 |
| CC(=O)CCc1cccc(C2CC2)c1 | 0.869 |
| C=C[C@@H]1CO[C@@H](Cc2ccccc2)C1 | 0.993 |
| O/C(=C\C1CC1)CCc1ccccc1 | 1.352 |
| Cc1ccc(/C=C/OCC2CC2)cc1 | 1.814 |
| CC(C)/C=C/C=C/C=C/c1ccco1 | 1.862 |
| C=CC[C@@H]1C[C@H]1c1ccc(OC)cc1 | 1.990 |
| CC#C[C@H]1CC[C@H](c2ccco2)CC1 | 2.034 |
| COC/C(=C\c1ccccc1)C1CC1 | 2.109 |
| C#CCCCCc1ccc(OC)cc1 | 2.276 |

### C7H14N2 (±0.018 eV)

| isomer | ΔH relative to the lowest isomer listed (eV) |
| --- | --- |
| CN(C)CC(C)(C)C#N | 0.000 |
| C=C(/C=C/CN)N(C)C | 0.966 |
| C=C(C)[C@@H]1N[C@H]1N(C)C | 1.346 |
| NC[C@@H]1C[N@@]1C1CCC1 | 1.474 |
| C=CC[N@@]1C[C@@H]1N(C)C | 1.803 |
| CN(C)[N@@]1C[C@@H]1C1CC1 | 2.552 |

### C10H11N7O3 (±0.013 eV)

| isomer | ΔH relative to the lowest isomer listed (eV) |
| --- | --- |
| O=C(Nc1cccc(NO)c1)N(/C=N\O)c1nc[nH]n1 | 0.000 |
| O=C(Nc1cccc(NO)c1)N(/C=N/O)c1nc[nH]n1 | 0.017 |

### C8H14O3 (±0.009 eV)

| isomer | ΔH relative to the lowest isomer listed (eV) |
| --- | --- |
| O=C(O)[C@@H]1CCC[C@H](CO)C1 | 0.000 |
| O=C(O)[C@@H]1CCC[C@@H](CO)C1 | 0.029 |